Tautomeric equilibria (computed, gas phase, 298.15 K, ±0.4 kcal/mol)

| tautomer A | tautomer B | ΔH (A to B) (kcal/mol) | ΔG (A to B) (kcal/mol) |
| --- | --- | --- | --- |
| CP(C)CC(O)=CC=O | CP(C)CC(=O)C=CO | -0.7 | -0.8 |
| CP(C)C=C(O)C=CO | CP(C)CC(=O)C=CO | -15.5 | -14.6 |
| CP(C)C=C(O)CC=O | CP(C)CC(=O)C=CO | -11.3 | -9.8 |
| CP(C)CC(=O)CC=O | CP(C)CC(=O)C=CO | -5.1 | -3.3 |
| C=CC(CC(S)C=C)=C(C)O | C=CC(S)CC(C=C)C(C)=O | -7.8 | -8.2 |
| C=CC(S)CC(C=C)C(=C)O | C=CC(S)CC(C=C)C(C)=O | -12.8 | -13.3 |
| C=CC(S)CC(=CC)C(C)=O | C=CC(S)CC(C=C)C(C)=O | 4.3 | 4.4 |
| C=CC(S)CC(=CC)C(=C)O | C=CC(S)CC(C=C)C(C)=O | -9.0 | -9.1 |
| C=CC=C=CC(=C)O | C=CC=C=CC(C)=O | -11.2 | -12.0 |